## Calculated conformers of CSCNC(=O)[C@H](N)S(C)(=O)=O (isolated molecules, atoms numbered as in the SMILES, hydrogens last, from a machine-learned potential, ±0.1 kcal/mol)

conformer,shape,relative energy (kcal/mol)
1,C1-S2-C3-N4 65°; S2-C3-N4-C5 -106°; C3-N4-C5-O6 -8°; N4-C5-C7-N8 -8°; C5-C7-N8-H20 -76°,0.00
2,C1-S2-C3-N4 69°; S2-C3-N4-C5 82°; C3-N4-C5-O6 15°; N4-C5-C7-N8 176°; C5-C7-N8-H20 20°; hydrogen bond N4-H···O11 2.01 Å; hydrogen bond N8-H···O6 2.12 Å,0.12
3,C1-S2-C3-N4 -65°; S2-C3-N4-C5 105°; C3-N4-C5-O6 3°; N4-C5-C7-N8 -7°; C5-C7-N8-H20 -77°,1.06
4,C1-S2-C3-N4 -66°; S2-C3-N4-C5 105°; C3-N4-C5-O6 8°; N4-C5-C7-N8 179°; C5-C7-N8-H20 -19°; hydrogen bond N4-H···O11 2.11 Å,1.29